## Tautomers, calculated (gas phase, 298.15 K, ±0.7 kcal/mol)

tautomer A: tautomer B, ΔH (A to B) (kcal/mol), ΔG (A to B) (kcal/mol), B at equilibrium (%)
CC=c1ccc2c(c1)C(C(=O)O)C=CC=2: CCc1ccc2cccc(C(=O)O)c2c1, -39.8, -39.0, >99
CC=c1ccc2cccc(=C(O)O)c2c1: CCc1ccc2cccc(C(=O)O)c2c1, -50.8, -50.3, >99